Geometry, calculated (isolated molecules, Å, at the energy minimum)

34
C16H16OS
H -5.0315 0.2434 4.7313
C 3.2715 1.2704 -5.2251
S 3.7625 -0.2764 -4.6820
C 1.4472 -1.2474 -1.3894
H 3.1568 -3.2505 -1.7547
C -2.2325 1.4718 3.2446
C 0.8413 0.0940 0.4463
C 1.9397 0.9329 -3.3639
C 3.2940 -2.4527 -2.4699
C -1.2936 -0.1233 1.6792
H -4.5085 1.9269 4.6571
C -0.3342 -0.5192 0.6419
H 3.7286 1.7051 -6.0976
H 1.1742 0.9157 1.0643
C 2.2941 1.7984 -4.4323
C 2.6511 -0.2416 -3.3617
C -3.1778 -0.7150 3.0918
H -3.7087 0.8038 5.7490
C -4.1636 0.8994 4.7622
H 1.8485 2.7661 -4.6012
C -2.2524 -1.0436 2.1082
H -2.2701 -2.0321 1.6672
H -3.9089 -1.4504 3.4023
C 2.5287 -1.3547 -2.4223
H 1.3614 -2.1865 -0.8387
H -0.6150 1.9066 1.9224
C -1.3112 1.1505 2.2593
H 4.0659 -2.5800 -3.2165
O 1.7734 -0.1939 -0.4919
H -2.2266 2.4670 3.6714
H -0.6110 -1.3736 0.0399
C -3.1812 0.5456 3.6824
H 1.2040 1.1735 -2.6122
H 0.4838 -1.0305 -1.8618

Structure: C=C(CO/C=C/c1ccc(C)cc1)c1cccs1